# Computed conformers of CN(C)[C@@H]1CC[C@@H](c2ccco2)C1=O (isolated molecules, atoms numbered as in the SMILES, hydrogens last, ±0.1 kcal/mol)

| conformer | shape | relative energy (kcal/mol) |
| --- | --- | --- |
| 1 | C1-N2-C4-C5 -161°; C6-C7-C8-C9 -129° | 0.00 |
| 2 | C1-N2-C4-C5 -50°; C6-C7-C8-C9 -131° | 0.09 |
| 3 | C1-N2-C4-C5 -158°; C6-C7-C8-C9 127° | 0.12 |
| 4 | C1-N2-C4-C5 -50°; C6-C7-C8-C9 121° | 0.41 |